Star of single atoms of H, O and Si, Si7H6O7, computed

Start (Å):
Si (-0.12, 4.87, 0.02); O (-0.43, 3.39, -0.01); Si (-1.20, 0.84, 0.03); O (-1.71, -0.46, 0.01); H (-2.13, -1.73, 0.07); Si (-2.57, -3.03, -0.04); O (-1.08, -2.78, -0.01); H (-0.15, -1.88, -0.01); Si (0.87, -1.05, -0.01); O (2.09, -0.27, -0.05); H (3.28, 0.60, 0.03); Si (4.40, 1.21, -0.00); O (1.95, 1.54, 0.05); H (0.76, 1.43, -0.08); Si (-2.06, 1.60, 0.11); O (-3.43, 1.46, 0.10); H (-3.19, 0.40, 0.09); Si (1.20, -2.79, 0.08); O (2.30, -3.59, 0.10); H (2.03, -1.63, 0.02)

Relaxed: Si7H6O7
Energy released: 76.8 eV, ±2%

Relaxed positions (Å):
Si -0.55 3.12 -1.65
O -0.28 1.97 -0.52
Si -0.85 0.69 0.38
O -2.26 0.10 -0.28
H -2.17 -0.53 -1.00
Si -0.11 -3.60 -1.14
O 0.05 -1.94 -1.17
H 0.17 -2.84 2.67
Si 0.75 -1.00 0.03
O 2.20 -0.39 -0.41
H 2.50 1.96 -1.83
Si 2.56 3.50 -1.69
O 0.95 3.80 -1.76
H 2.22 0.41 -0.94
Si -1.71 1.45 2.54
O -3.22 0.89 2.22
H -3.35 0.47 1.36
Si 1.03 -2.83 1.47
O 0.47 -3.95 0.37
H 2.41 -3.17 1.86

---

Wheel of single atoms of Cl, Na and O, Na9Cl9O9

Start (Å):
O (5.95, 0.00, 0.00); Na (5.29, 2.06, -0.00); Cl (4.48, 3.72, -0.05); O (2.82, 5.26, -0.03); Na (1.01, 5.65, 0.00); Cl (-0.97, 5.68, -0.01); O (-3.04, 5.17, -0.13); Na (-4.47, 3.65, -0.09); Cl (-5.38, 2.02, 0.12); O (-5.98, -0.06, -0.07); Na (-5.38, -2.02, 0.03); Cl (-4.49, -3.78, -0.09); O (-3.04, -5.14, 0.01); Na (-0.99, -5.68, -0.01); Cl (1.06, -5.75, 0.08); O (2.96, -5.10, 0.05); Na (4.45, -3.65, -0.06); Cl (5.45, -1.99, 0.00); O (-4.01, 0.04, 0.04); Na (-1.97, 0.08, -0.05); Cl (-0.06, 0.01, -0.09); O (1.91, -0.10, 0.01); Na (4.07, 0.02, -0.04); Cl (-0.03, -4.03, 0.05); O (-0.08, -1.92, 0.07); Na (0.04, 2.00, 0.06); Cl (-0.09, 3.99, 0.04)

Relaxed: Na9Cl9O9
Energy released: 44.2 eV, ±2%

Relaxed positions (Å):
O 3.35 0.36 -0.53
Na 4.43 2.21 -1.11
Cl 2.84 3.64 -2.83
O 2.65 3.55 -1.15
Na 1.21 5.04 -0.24
Cl -0.87 6.75 0.54
O -0.92 5.51 -0.61
Na -1.86 4.11 0.81
Cl -3.13 1.84 1.15
O -3.78 -2.00 -1.69
Na -3.47 -4.20 -1.41
Cl -1.31 -5.85 -2.41
O -1.84 -5.54 -0.83
Na 0.16 -5.10 -0.09
Cl 2.64 -4.53 1.23
O 1.43 -3.48 0.68
Na 2.04 -1.45 0.03
Cl 4.00 0.49 1.03
O -4.23 -2.32 -0.45
Na -3.65 -0.16 -0.39
Cl -0.93 -0.96 -0.72
O 0.21 -0.07 0.12
Na 1.43 1.71 -0.47
Cl 0.15 -2.23 2.48
O -0.79 -1.21 3.22
Na -0.81 0.87 1.94
Cl 0.55 3.14 1.60

Heated to 2200 K, 1.5 ps at each temperature: Na9Cl9O6, O2 and O